Bond dissociation enthalpies (computed, isolated molecules, 298.15 K, machine-learned potential, ±2 kJ/mol):

Fc1cc(F)nc(Cl)n1:

| bond | radicals formed | bond dissociation enthalpy (kJ/mol) |
| --- | --- | --- |
| C-Cl | Fc1cc(F)n[c]n1 + chlorine atom, [Cl] | 391 |
| C-H | Fc1[c]c(F)nc(Cl)n1 + hydrogen atom, [H] | 500 |
| C-F | fluorine atom, [F] + Fc1c[c]nc(Cl)n1 | 530 |

CS(=O)(=O)c1cc2cccc(S(C)(=O)=O)c2[nH]1:

| bond | radicals formed | bond dissociation enthalpy (kJ/mol) |
| --- | --- | --- |
| C-S | CS(=O)(=O)c1cc2cccc([S](=O)=O)c2[nH]1 + methyl radical, [CH3] | 305 |
| C-S | methyl radical, [CH3] + CS(=O)(=O)c1cccc2cc([S](=O)=O)[nH]c12 | 306 |
| C-S | CS(=O)(=O)c1cc2ccc[c]c2[nH]1 + C[S](=O)=O | 363 |
| C-S | C[S](=O)=O + CS(=O)(=O)c1cccc2c[c][nH]c12 | 366 |
| N-H | CS(=O)(=O)C1=Cc2cccc(S(C)(=O)=O)c2[N]1 + hydrogen atom, [H] | 414 |
| C-H | [CH2]S(=O)(=O)c1cc2cccc(S(C)(=O)=O)c2[nH]1 + hydrogen atom, [H] | 434 |
| C-H | [CH2]S(=O)(=O)c1cccc2cc(S(C)(=O)=O)[nH]c12 + hydrogen atom, [H] | 436 |
| C-H | CS(=O)(=O)c1cc2[c]ccc(S(C)(=O)=O)c2[nH]1 + hydrogen atom, [H] | 475 |
| C-H | CS(=O)(=O)c1cc2c[c]cc(S(C)(=O)=O)c2[nH]1 + hydrogen atom, [H] | 476 |
| C-H | CS(=O)(=O)c1cc2cc[c]c(S(C)(=O)=O)c2[nH]1 + hydrogen atom, [H] | 480 |
| C-H | CS(=O)(=O)c1[c]c2cccc(S(C)(=O)=O)c2[nH]1 + hydrogen atom, [H] | 508 |

C=C=CO:

| bond | radicals formed | bond dissociation enthalpy (kJ/mol) |
| --- | --- | --- |
| C-O | [CH]=C=C + hydroxyl radical, [OH] | 351 |
| O-H | C=C=C[O] + hydrogen atom, [H] | 352 |
| C-H | [CH]=C=CO + hydrogen atom, [H] | 363 |
| C-H | C=C=[C]O + hydrogen atom, [H] | 402 |